# Calculated bonds broken and formed (gas phase, 298.15 K, bond dissociation enthalpies in kcal/mol, ±0.5 kcal/mol)

N#CCSCC(=O)O + CCl (chloromethane) -> CSCC#N + O=C(O)CCl: ΔH 2.6 kcal/mol
  broken: S-C in N#CCSCC(=O)O 71.1, C-Cl in CCl (chloromethane) 83.6
  formed: S-C in CSCC#N 76.2, C-Cl in O=C(O)CCl 75.9

N#CCSCC=O + OO (hydrogen peroxide) -> O=CO (formic acid) + N#CCSCO: ΔH -71.7 kcal/mol
  broken: C-C in N#CCSCC=O 77.0, O-O in OO (hydrogen peroxide) 50.1
  formed: C-O in O=CO (formic acid) 109.2, C-O in N#CCSCO 89.6

N#CCSCCN + Br (hydrogen bromide) -> NCBr + CSCC#N: ΔH 1.8 kcal/mol
  broken: C-C in N#CCSCCN 78.1, Br-H in Br (hydrogen bromide) 87.2
  formed: C-Br in NCBr 68.1, C-H in CSCC#N 95.4

N#CCSCCc1ccccc1 + OO (hydrogen peroxide) -> Oc1ccccc1 (phenol) + N#CCSCCO: ΔH -51.9 kcal/mol
  broken: C-C in N#CCSCCc1ccccc1 103.3, O-O in OO (hydrogen peroxide) 50.1
  formed: C-O in Oc1ccccc1 (phenol) 111.3, C-O in N#CCSCCO 94.0

N#CCSCN + N (ammonia) -> N#CN + CSCN: ΔH 7.9 kcal/mol
  broken: C-C in N#CCSCN 111.0, N-H in N (ammonia) 107.2
  formed: C-N in N#CN 116.9, C-H in CSCN 93.4